Vibrations (calculated, isolated molecules, harmonic):

COO[C@H]1C[C@H](C(N)=O)CO1, C6H11NO4:

Frequencies (harmonic, cm-1): 36, 48, 79, 106, 161, 209, 224, 291, 305, 337, 371, 436, 459, 535, 601, 644, 729, 750, 798, 820, 854, 903, 947, 956, 983, 1031, 1051, 1066, 1097, 1116, 1136, 1181, 1213, 1237, 1245, 1258, 1311, 1346, 1350, 1372, 1392, 1413, 1452, 1478, 1492, 1519, 1523, 1623, 1763, 3036, 3043, 3087, 3119, 3120, 3129, 3132, 3140, 3144, 3578, 3726
Zero-point energy: 476 kJ/mol
Entropy at 298.15 K (vibrations below 60 cm^-1 counted as 60): 437.4 J/(mol K)
Rotational constants (GHz): 3.125, 0.577, 0.558

C1CC[C@H]2OCCC[C@H]2NC1, C9H17NO:

Frequencies (harmonic, cm-1): 109, 140, 180, 244, 271, 299, 319, 376, 402, 414, 443, 505, 513, 553, 627, 721, 804, 819, 843, 860, 893, 915, 936, 953, 980, 994, 1017, 1057, 1064, 1090, 1112, 1138, 1152, 1184, 1191, 1202, 1228, 1245, 1253, 1290, 1310, 1312, 1331, 1346, 1363, 1373, 1384, 1388, 1402, 1404, 1412, 1416, 1428, 1477, 1483, 1486, 1493, 1497, 1500, 1511, 1515, 2942, 2976, 2992, 3017, 3028, 3031, 3039, 3040, 3056, 3067, 3073, 3075, 3081, 3090, 3093, 3105, 3553
Zero-point energy: 678 kJ/mol
Entropy at 298.15 K (vibrations below 60 cm^-1 counted as 60): 394.5 J/(mol K)
Rotational constants (GHz): 2.038, 0.875, 0.698